Fish of single atoms of H, H14, computed

Start (Å):
H (1.96, 0.48, -0.02); H (0.97, 0.88, -0.06); H (0.23, 1.31, 0.00); H (-0.63, 0.91, -0.05); H (-1.34, 0.21, 0.04); H (-2.12, -0.52, 0.07); H (-2.70, -0.94, -0.09); H (-2.81, -0.02, -0.04); H (-2.71, 0.99, -0.02); H (-2.21, 0.43, -0.08); H (-0.56, -0.83, 0.01); H (0.16, -1.27, -0.09); H (1.08, -0.82, 0.04); H (1.89, -0.54, -0.05)

Relaxed: 7 H2 (hydrogen)
Energy released: 14.8 eV, ±2%

Relaxed positions (Å):
H (5.05, 2.40, -0.23); H (4.82, 3.10, -0.28); H (0.79, 4.64, -0.11); H (0.06, 4.52, -0.04); H (-3.10, 1.27, -0.01); H (-3.96, -1.69, 0.38); H (-4.61, -1.40, 0.59); H (-6.78, 0.70, 0.10); H (-6.33, 1.22, -0.18); H (-3.26, 1.99, 0.09); H (-0.83, -4.82, -0.32); H (-0.16, -5.13, -0.38); H (4.59, -3.60, 0.07); H (4.91, -2.94, 0.01)